Computed proton affinities (gas phase, 298.15 K, ±1.9 kJ/mol)

C=CC=C(C=O)CCl

ion formed: atom; proton affinity (kJ/mol)
C=CC=C(C=[OH+])CCl: O; 842

C=CC=C(C=O)CF

C=CC=C(C=[OH+])CF: O; 835

C=CC=C(C=O)COC

C=CC=C(C=[OH+])COC: O; 893

C=CC=C(C=O)N(C)C

C=CC=C(C=O)[NH+](C)C: N; 946
C=CC=C(C=[OH+])N(C)C: O; 888

C=CC=C(C=O)OC

C=CC=C(C=[OH+])OC: O; 856
C=CC=C(C=O)[OH+]C: O; 807

C=CC=C(C=O)P(C)C

C=CC=C(C=O)[PH+](C)C: P; 955
C=CC=C(C=[OH+])P(C)C: O; 864

C=CC=C(C=O)SC

C=CC=C(C=[OH+])SC: O; 865
C=CC=C(C=O)[SH+]C: S; 835

C=CC=C(Cl)C=O

C=CC=C(Cl)C=[OH+]: O; 834